# Deprotonation enthalpies, computed (gas phase, 298.15 K, ±2 kJ/mol)

## COc1cncc(CN)c1

ion formed	atom	deprotonation enthalpy (kJ/mol)
COc1cncc(C[NH-])c1	N	1611

## COc1cncc(NC(C)=O)c1

ion formed	atom	deprotonation enthalpy (kJ/mol)
COc1cncc([N-]C(C)=O)c1	N	1434
[CH2-]C(=O)Nc1cncc(OC)c1	C	1515

## COc1cncc(O)c1

ion formed	atom	deprotonation enthalpy (kJ/mol)
COc1cncc([O-])c1	O	1434

## COc1cncc(OC(C)=O)c1

ion formed	atom	deprotonation enthalpy (kJ/mol)
[CH2-]C(=O)Oc1cncc(OC)c1	C	1492

## CS(=O)(=O)c1cncc(-c2ccccc2)c1

ion formed	atom	deprotonation enthalpy (kJ/mol)
[CH2-]S(=O)(=O)c1cncc(-c2ccccc2)c1	C	1497

## CS(=O)(=O)c1cncc(C(N)=O)c1

ion formed	atom	deprotonation enthalpy (kJ/mol)
CS(=O)(=O)c1cncc(C([NH-])=O)c1	N	1424
[CH2-]S(=O)(=O)c1cncc(C(N)=O)c1	C	1479

## CS(=O)(=O)c1cncc(C=O)c1

ion formed	atom	deprotonation enthalpy (kJ/mol)
[CH2-]S(=O)(=O)c1cncc(C=O)c1	C	1473

## CS(=O)(=O)c1cncc(CO)c1

ion formed	atom	deprotonation enthalpy (kJ/mol)
CS(=O)(=O)c1cncc(C[O-])c1	O	1485
[CH2-]S(=O)(=O)c1cncc(CO)c1	C	1491

## CS(=O)(=O)c1cncc(Cc2ccccc2)c1

ion formed	atom	deprotonation enthalpy (kJ/mol)
[CH2-]S(=O)(=O)c1cncc(Cc2ccccc2)c1	C	1501

## CS(=O)(=O)c1cncc(S)c1

ion formed	atom	deprotonation enthalpy (kJ/mol)
CS(=O)(=O)c1cncc([S-])c1	S	1353
[CH2-]S(=O)(=O)c1cncc(S)c1	C	1489